**Computed conformers (gas phase, atoms numbered as in the SMILES, hydrogens last, ±0.4 kJ/mol)**

O=[N+]([O-])C(O)(O)CCO:

| conformer | shape | energy above the lowest (kJ/mol) |
| --- | --- | --- |
| 1 | O1-N2-C4-O5 83°; N2-C4-O5-H10 154°; N2-C4-O6-H11 53°; N2-C4-C7-C8 178°; C4-C7-C8-O9 64°; hydrogen bond O5-H···O9 1.87 Å | 0.00 |
| 2 | O1-N2-C4-O5 -96°; N2-C4-O5-H10 113°; N2-C4-O6-H11 50°; N2-C4-C7-C8 -77°; C4-C7-C8-O9 -63°; hydrogen bond O5-H···O9 1.79 Å | 2.43 |
| 3 | O1-N2-C4-O5 100°; N2-C4-O5-H10 -83°; N2-C4-O6-H11 20°; N2-C4-C7-C8 66°; C4-C7-C8-O9 76°; hydrogen bond O6-H···O1 1.88 Å; hydrogen bond O9-H···O6 2.13 Å | 9.65 |

O=[N+]([O-])C(O)(O)COc1ccccc1:

| conformer | shape | energy above the lowest (kJ/mol) |
| --- | --- | --- |
| 1 | O1-N2-C4-O5 -6°; N2-C4-O5-H15 15°; N2-C4-O6-H16 89°; N2-C4-C7-O8 -55°; C4-C7-O8-C9 -180°; hydrogen bond O5-H···O1 1.91 Å | 0.00 |
| 2 | O1-N2-C4-O5 88°; N2-C4-O5-H15 92°; N2-C4-O6-H16 39°; N2-C4-C7-O8 -86°; C4-C7-O8-C9 179°; hydrogen bond O6-H···O1 2.06 Å | 1.50 |
| 3 | O1-N2-C4-O5 -149°; N2-C4-O5-H15 -75°; N2-C4-O6-H16 24°; N2-C4-C7-O8 71°; C4-C7-O8-C9 175°; hydrogen bond O6-H···O1 1.99 Å | 3.02 |
| 4 | O1-N2-C4-O5 80°; N2-C4-O5-H15 160°; N2-C4-O6-H16 58°; N2-C4-C7-O8 -166°; C4-C7-O8-C9 178° | 5.11 |

O=[N+]([O-])C(O)(O)Cc1ccc(Cl)cc1:

| conformer | shape | energy above the lowest (kJ/mol) |
| --- | --- | --- |
| 1 | O1-N2-C4-O5 -177°; N2-C4-O5-H15 -9°; N2-C4-O6-H16 -87°; N2-C4-C7-C8 56°; C4-C7-C8-C9 80°; hydrogen bond O5-H···O3 1.88 Å | 0.00 |
| 2 | O1-N2-C4-O5 -9°; N2-C4-O5-H15 33°; N2-C4-O6-H16 64°; N2-C4-C7-C8 57°; C4-C7-C8-C9 -100° | 3.70 |
| 3 | O1-N2-C4-O5 90°; N2-C4-O5-H15 -168°; N2-C4-O6-H16 -49°; N2-C4-C7-C8 169°; C4-C7-C8-C9 79° | 5.59 |
| 4 | O1-N2-C4-O5 72°; N2-C4-O5-H15 94°; N2-C4-O6-H16 -14°; N2-C4-C7-C8 -175°; C4-C7-C8-C9 91°; hydrogen bond O6-H···O3 1.88 Å | 6.31 |